**Geometry (calculated, isolated molecules, Å, at the energy minimum)**

C#CCC(=O)/C=C\CCN, C8H11NO:

21
C#CCC(=O)/C=C\CCN
H 1.9937 1.7550 -1.6905
H -0.1177 2.3538 -0.6824
C -3.5817 -1.2796 1.3896
H -2.3680 -1.6471 -1.5559
O 0.4566 -1.6330 -0.4229
N 2.1494 0.4285 1.4785
H 2.3093 2.3402 0.6953
H -1.6350 -2.9259 -0.5771
C 2.4514 1.3104 0.3627
H 2.1841 -0.5341 1.1668
C -2.8400 -1.5585 0.4821
C -0.7845 0.4085 -0.4722
H -1.7978 0.7573 -0.3187
H 1.8098 0.0461 -1.2598
C 0.1844 1.3108 -0.6955
H 1.1975 0.5783 1.7886
H 3.5080 1.2038 0.1174
C -0.6128 -1.0609 -0.4799
C 1.6373 1.0647 -0.9224
C -1.9040 -1.8722 -0.5926
H -4.2400 -1.0460 2.1890

Rotational constants (GHz): 2.508, 0.664, 0.658

CC(C)[C@@]1([C@@H](O)c2cncs2)CCCCN1C(=O)Nc1cc[nH]n1, C16H23N5O2S:

47
CC(C)[C@@]1([C@@H](O)c2cncs2)CCCCN1C(=O)Nc1cc[nH]n1
H 1.1397 4.4278 2.8424
H -5.6862 2.0111 -0.2019
C -0.7039 -0.2496 1.4194
H -0.8609 -2.6333 -0.4513
C -0.0300 -1.1589 -2.6902
C -1.2647 -1.6201 -0.5459
H 2.0645 1.0432 -1.3694
H -2.0290 -2.0103 -2.4920
O 0.1144 1.4818 -1.4669
H 3.7450 -0.1463 -0.5290
C 1.1994 0.9964 -0.7060
C 1.4830 1.9304 0.4467
C 2.6221 2.1022 1.1813
N -2.0902 -0.1538 1.6864
H 2.1188 -0.3625 1.4543
C -4.3322 0.7748 1.0810
H -2.2060 0.0446 2.6687
H 1.7312 -3.1921 0.4022
N -2.5177 1.2731 -0.1836
N -0.3730 -0.7023 0.1742
C 3.4875 -1.0761 -0.0214
H 3.5892 -1.8880 -0.7417
C 1.4136 3.6348 2.1643
H 2.5415 -2.7171 1.8853
C -1.4057 -1.2545 -2.0121
N -3.6257 1.8677 -0.6744
C -2.9456 0.6032 0.8800
H -3.5460 2.4393 -1.4938
H -0.7100 1.3379 -0.9698
H 3.5332 1.5408 1.0441
C 1.7656 -2.4247 1.1774
C -4.7252 1.6047 0.0570
H 1.1958 -2.3749 -1.4238
H 0.0803 -1.9465 -3.4369
H -4.9437 0.3481 1.8544
O 0.0824 0.0459 2.2997
H 2.0463 -1.0424 -2.1525
H -2.2296 -1.6186 -0.0516
H 0.8182 -2.4232 1.7120
C 1.1051 -1.3184 -1.6801
H -1.9322 -0.3055 -2.0865
C 2.0945 -1.0461 0.6121
C 1.0021 -0.5232 -0.3609
H 0.0623 -0.2080 -3.2057
N 2.5840 3.0637 2.1594
S 0.3078 3.0635 0.9851
H 4.2302 -1.2383 0.7600

Rotational constants (GHz): 0.308, 0.237, 0.177

CC(C)[C@@]1([C@H](O)c2cncs2)CCCCN1C(=O)Nc1cc[nH]n1, C16H23N5O2S:

47
CC(C)[C@@]1([C@H](O)c2cncs2)CCCCN1C(=O)Nc1cc[nH]n1
H 1.3669 0.2186 3.9596
N -2.9539 -0.0262 4.1606
H 2.5667 -1.2768 0.8159
H -1.2821 -1.3309 0.7820
O 0.5422 -2.4822 0.1003
H -1.9141 -1.6301 3.2379
C -2.2625 -0.6139 3.1306
H 1.3354 3.4155 -0.2028
H 0.5312 -1.1811 2.2026
N -1.9149 -0.9270 -3.9771
C -2.0573 0.1506 2.0194
H 0.1852 1.1186 -2.0889
C -1.3153 -1.5960 -4.9800
C -0.1773 -2.1641 -4.4561
N -1.2482 -1.0342 -2.8084
C -1.3330 -0.2404 0.7737
C 0.1590 1.7826 0.5094
H 2.9860 0.3745 1.2991
N 0.6430 -0.3177 -0.6202
H 2.9253 -0.9079 2.4957
C 1.4956 2.3703 0.0623
C 2.0701 1.5964 -1.1360
H 2.2071 2.3689 0.8869
H -0.0828 1.0144 3.3699
C -0.1882 -1.7792 -3.0990
H 2.9642 1.0452 -0.8454
C 1.0565 0.6033 -1.6785
H -0.1458 2.2305 1.4518
C 2.4482 -0.5271 1.5922
H -3.8574 1.8461 4.4622
C 0.6284 -1.6612 -0.8004
C -3.2913 1.1851 3.8247
C 0.9270 0.7184 3.0962
H 0.9497 -3.1085 -2.1062
S -2.7994 1.6835 2.2538
H -2.7627 -0.3931 -4.0053
N 0.7691 -2.1158 -2.1358
H 1.5018 0.0181 -2.4765
H -1.7906 -0.2343 -1.1280
H 0.5575 -2.7581 -4.9670
O -2.1003 0.2163 -0.3243
C 0.1500 0.2582 0.6691
H -1.7270 -1.6127 -5.9729
H 1.5108 1.6211 2.9112
C 0.9797 -0.2345 1.8978
H -0.6118 2.0425 -0.2158
H 2.3594 2.2742 -1.9397

Rotational constants (GHz): 0.369, 0.168, 0.146

C=C[C@@H](F)OC(C)=N, C5H8FNO:

16
C=C[C@@H](F)OC(C)=N
F 1.5484 -0.4249 -1.4119
C -0.2627 1.4328 -0.0112
N 0.8111 1.8821 0.4819
H -1.4979 3.1732 0.0611
O -0.3710 0.1274 -0.3908
H 1.3363 -2.5598 1.5396
H -2.3619 1.6330 0.2542
H 0.4190 -3.9423 0.7265
H 1.3735 -0.3630 0.5732
H -0.2424 -2.4181 -1.0958
H -1.7788 2.1108 -1.3335
C 0.7262 -2.9073 0.7167
H 0.7023 2.8619 0.7151
C -1.5536 2.1404 -0.2691
C 0.3674 -2.0867 -0.2656
C 0.7840 -0.6595 -0.2902

Rotational constants (GHz): 3.878, 1.194, 1.098